Computed geometry (isolated molecules, Å, at the energy minimum)

19
C7H9ClO2
H -0.49 -0.44 -2.44
C 1.09 0.94 0.39
C -0.07 -0.46 -1.45
C 0.38 0.86 -0.95
Cl 0.75 -4.09 -1.28
H -1.38 2.29 2.44
H 0.23 3.01 2.22
C -0.56 -2.88 -1.24
H 0.36 -1.59 0.28
O 0.15 1.87 -1.58
H 1.69 1.85 0.37
C 0.06 1.01 1.51
O -0.26 0.02 2.13
C -0.53 2.37 1.77
H -0.96 -2.79 -2.25
H -0.82 2.83 0.83
H 1.73 0.07 0.56
C -0.04 -1.58 -0.73
H -1.33 -3.28 -0.58
SMILES: CC(=O)CC(=O)/C=C/CCl

19
C7H9ClO2
H 0.28 -0.78 2.21
H -2.14 -3.13 0.66
H -1.21 1.43 -0.35
C -0.18 1.16 -0.56
H -0.78 0.65 2.00
H -0.01 2.63 -2.03
H -1.12 -2.97 2.11
O -2.62 -0.64 0.82
C 0.50 1.84 -1.49
C 1.93 1.64 -1.87
C -1.56 -1.13 1.13
O 1.39 -0.55 -0.03
C -0.38 -0.25 1.54
C -1.30 -2.61 1.10
Cl 2.72 3.23 -2.11
C 0.39 0.08 0.27
H -0.39 -2.81 0.53
H 2.49 1.09 -1.12
H 2.00 1.12 -2.82
SMILES: CC(=O)CC(=O)/C=C\CCl

21
C7H11NO2
C 0.51 -1.19 -0.67
H -1.41 2.71 -1.71
N -2.90 1.27 -1.58
C -0.61 1.03 -0.72
H 2.04 0.34 -0.53
H -3.59 1.95 -1.87
C 1.63 -0.42 1.42
H 0.24 1.48 -0.21
H 2.76 -1.99 2.28
C 1.72 -1.67 2.26
O 0.39 -2.39 -0.81
H 2.57 -1.35 -0.28
C 1.79 -0.61 -0.08
H -1.97 2.49 -0.07
H -3.34 0.68 -0.89
H 1.15 -2.47 1.80
H -1.44 -0.74 -1.51
H 1.38 -1.46 3.27
C -1.75 1.95 -1.00
C -0.60 -0.28 -1.02
O 1.43 0.67 1.89
SMILES: CC(=O)CC(=O)/C=C/CN

21
C7H11NO2
H -2.71 -0.03 0.17
O 2.61 1.40 -1.05
C 1.69 -0.74 -0.53
H 0.44 0.02 -2.85
H -3.34 0.97 1.31
C 2.01 0.43 -1.46
C -2.02 -0.43 2.03
C 0.30 -0.52 0.04
H 1.05 1.11 1.29
H 2.43 -0.75 0.26
C -0.81 0.46 2.05
H 1.68 -1.67 -1.08
N -3.08 0.01 1.12
H -1.74 -1.44 1.74
H 1.61 1.26 -3.39
H -2.44 -0.48 3.04
H 2.04 -0.47 -3.38
C 1.49 0.32 -2.86
H -0.76 1.20 2.83
C 0.21 0.43 1.17
O -0.67 -1.06 -0.46
SMILES: CC(=O)CC(=O)/C=C\CN

20
C7H10O2S
H -0.63 2.20 0.87
C -0.53 0.16 0.17
C -0.34 1.22 1.25
H -0.94 0.93 2.11
H -2.00 -1.28 -3.30
C 1.14 1.27 1.60
H 1.21 -0.71 2.40
O 1.89 2.04 1.04
H -0.17 0.29 -3.26
H 1.20 0.57 3.61
H -0.03 -2.73 -1.16
O -0.90 -0.96 0.47
C 1.60 0.28 2.63
H -2.11 -1.34 -1.53
C -0.16 0.56 -1.20
H 2.69 0.26 2.68
C -0.54 -0.09 -2.31
H 0.47 1.44 -1.28
C -1.43 -1.28 -2.37
S -0.44 -2.82 -2.43
SMILES: CC(=O)CC(=O)/C=C\CS

20
C8H9NO2
C -0.29 0.84 1.27
C -0.66 0.27 2.58
H -0.42 1.92 1.20
H -1.07 -1.79 2.06
C 0.89 -1.67 2.74
C -0.14 -0.03 -2.24
C -0.50 -1.24 2.81
H 0.27 -0.95 0.32
O -0.75 -1.06 -2.07
N 2.00 -1.99 2.68
H 1.05 0.89 -3.77
C 0.51 0.71 -1.08
H 0.27 1.77 -1.14
C 0.15 0.13 0.24
H -0.90 -1.45 3.79
C 0.02 0.61 -3.60
H -0.32 -0.08 -4.37
O -1.11 0.96 3.46
H 1.60 0.64 -1.24
H -0.58 1.52 -3.64
SMILES: CC(=O)C/C=C/C(=O)CC#N